Computed acidities of CCC=COS(C)(=O)=O (isolated molecules, 298.15 K, machine-learned potential, ±2 kJ/mol):

ion formed: atom; deprotonation enthalpy (kJ/mol)
[CH2-]S(=O)(=O)OC=CCC: C; 1495.2